## Geometry, calculated (gas phase, Å, at the energy minimum)

32
C13H16FNO
C 1.9738 -0.1987 0.7965
H 2.3731 1.8402 1.3213
H -4.4866 -1.5572 -1.0379
H 1.8953 -2.3232 0.4407
H -3.4951 -1.5910 1.1537
H -0.6348 1.4159 -2.7164
H 4.5582 1.3506 2.4090
H -1.4451 3.7370 -0.8599
C -0.1250 -0.6937 -0.4713
C 2.4664 -1.5076 0.8610
C 3.6834 -1.7866 1.4632
N -2.5168 -1.0502 -0.5980
H 0.4049 1.1889 0.2363
C -2.7514 -0.8660 0.8279
C -1.4224 -0.2894 -1.1083
C 2.7402 0.8234 1.3619
H -4.1443 0.1739 -1.2221
H -3.5408 -0.9906 -2.4177
C 3.9627 0.5637 1.9712
H -1.8318 -1.0397 1.3812
F 5.5894 -1.0108 2.5942
C -3.7380 -0.8346 -1.3578
H 0.1092 -1.7465 -0.5757
C 0.6943 0.1470 0.1662
O -1.6679 1.1200 -0.9463
C 4.4110 -0.7415 2.0086
H 4.0710 -2.7929 1.5171
H -1.3705 -0.4896 -2.1854
C -1.0657 1.9233 -1.8591
H -3.1166 0.1400 1.0629
H -0.5605 3.8402 -2.4949
C -1.0195 3.2460 -1.7222
SMILES: C=CO[C@@H](/C=C/c1ccc(F)cc1)N(C)C

60
C20H36O3S
C -1.2996 1.6582 -0.6730
H 1.4089 -3.7162 2.5937
O -0.2250 1.0177 -1.3553
H -2.0930 1.5257 1.3115
H 1.4020 1.2625 2.4452
H 1.4567 1.9734 -4.8255
H -1.2233 3.5133 4.2474
H 1.1445 -0.8948 2.9753
H 2.5315 -1.9715 -6.1539
H -0.2284 -2.3836 1.4878
C 0.5151 2.9961 1.5269
H 1.8599 0.5513 -2.8241
H -2.6484 -4.8235 2.9813
C 1.7810 -1.3835 -5.6275
C 2.1825 0.0817 -5.5509
C -0.3629 3.1154 3.7165
H -0.5653 -5.2473 4.0670
C -1.5081 0.9063 0.6326
H -0.0411 -5.5893 2.4326
H 0.1859 -0.3732 0.8125
H 0.5352 3.6531 4.0391
C -1.8002 -4.2917 2.5534
C -0.4477 -4.8109 3.0758
C -0.3452 -2.4048 2.5765
H 0.2664 4.6503 0.2094
H 0.2750 -1.2612 -2.2704
O -0.6887 0.0127 2.6353
H 0.1950 0.8747 -5.3566
H 0.2577 2.4393 -2.7847
H -1.0597 1.3338 -3.2135
H -1.8521 -4.4123 1.4697
H 1.3937 3.5261 1.9230
H -1.9030 3.5302 0.1229
H -2.5192 -2.2187 2.3394
H 0.7475 -3.3555 4.1772
C -0.0871 1.4016 -2.7047
H -2.0809 -0.0015 0.4370
C 0.0744 -1.0649 3.1470
H -1.1686 3.6526 -1.4595
C -0.2412 0.4726 1.3570
C 0.9163 0.4803 -3.3738
O -0.5995 3.3183 2.3393
C 0.8784 1.5087 1.5188
C -1.0816 3.1566 -0.4901
H -0.5173 -1.0640 -3.8349
H 0.8345 -1.4931 -6.1618
H 3.1468 0.1599 -5.0446
C 1.1467 0.9261 -4.8156
S 1.6215 -2.1348 -3.9932
H 1.6024 1.3749 0.7128
H 1.0709 3.2636 -0.5095
H -0.0890 -1.0691 4.2274
H -2.2072 1.5372 -1.2795
H -0.2586 2.0550 3.9512
C 0.4783 -3.5721 3.1405
C 0.4346 -0.9636 -3.3049
H 2.3121 0.4689 -6.5641
H -1.9730 -2.6552 3.9587
C 0.2442 3.5614 0.1394
C -1.7847 -2.8032 2.8905
SMILES: CO[C@@H]1CC[C@@H](OC[C@@H]2CCCSC2)C[C@H](OCC2CCCC2)C1

37
C13H16ClN3O3S
Cl -2.8029 4.0542 -3.2695
O -0.2483 1.9380 2.1297
C -0.5931 -1.1001 2.7032
C 0.6868 -2.1950 0.8154
H 2.6333 1.6339 -3.5462
H 0.0344 -0.4689 3.3368
O -2.3231 1.1487 1.0033
H 1.3776 0.4030 -3.2724
H 0.2264 2.9425 -0.2560
C 1.5684 1.4287 -3.5939
C -0.6545 2.3228 -2.7376
N -0.7265 2.5958 -0.1784
H 1.4403 -2.6713 3.5324
S -0.9348 1.4803 0.9681
C -0.0841 -0.0053 0.4447
H -0.7279 4.4466 -2.1414
H 0.6065 -4.2158 3.5990
C 1.1908 -2.0849 -0.4875
H -1.4905 -3.0561 2.7884
H 1.7348 -2.9089 -0.9326
O 1.4019 3.1039 -1.9040
C -1.3663 3.6090 -2.3817
H -0.9462 -2.4425 4.3397
H -1.1150 1.6856 -3.4776
H -2.3505 1.9460 -1.3467
C 0.8904 -3.4589 1.6057
H 1.9016 -3.8294 1.4314
C 0.8309 2.3547 -2.6789
N 0.4140 0.0435 -0.7765
C 0.6265 -3.2523 3.0914
C -1.4198 2.4864 -1.4263
C -0.0001 -1.1046 1.3200
H 0.2091 -4.2204 1.2158
H -1.5715 -0.6219 2.6764
H 1.2046 1.5386 -4.6155
N 1.0630 -1.0203 -1.2624
C -0.6865 -2.5056 3.2840
SMILES: CC(=O)[C@@H]1[C@@H](Cl)[C@@H]1NS(=O)(=O)c1nncc2c1CCCC2